# Conformers (computed, gas phase, atoms numbered as in the SMILES, hydrogens last, machine-learned potential, ±0.004 eV)

## OC[C@H]1C[C@@H]2CCCC[C@@H]2N1

| conformer | shape | ΔE (eV) |
| --- | --- | --- |
| 1 | H12-O1-C2-C3 -45°; O1-C2-C3-C4 -61°; C4 on C5 axial; N11 on C10 equatorial; hydrogen bond O1-H···N11 2.21 Å | 0.000 |
| 2 | H12-O1-C2-C3 50°; O1-C2-C3-C4 -166°; C4 on C5 axial; N11 on C10 equatorial; hydrogen bond O1-H···N11 2.22 Å | 0.031 |
| 3 | H12-O1-C2-C3 -177°; O1-C2-C3-C4 -58°; C4 on C5 axial; N11 on C10 equatorial | 0.130 |
| 4 | H12-O1-C2-C3 67°; O1-C2-C3-C4 -61°; C4 on C5 axial; N11 on C10 equatorial | 0.135 |
| 5 | H12-O1-C2-C3 -177°; O1-C2-C3-C4 69°; C4 on C5 axial; N11 on C10 equatorial | 0.141 |

## OC[C@H]1C[C@H]2CCN[C@H]2N1

| conformer | shape | ΔE (eV) |
| --- | --- | --- |
| 1 | H11-O1-C2-C3 -48°; O1-C2-C3-C4 -51°; hydrogen bond O1-H···N8 1.90 Å | 0.000 |
| 2 | H11-O1-C2-C3 -42°; O1-C2-C3-C4 -61°; hydrogen bond O1-H···N10 2.24 Å | 0.113 |
| 3 | H11-O1-C2-C3 50°; O1-C2-C3-C4 -174°; hydrogen bond O1-H···N10 2.30 Å | 0.140 |
| 4 | H11-O1-C2-C3 174°; O1-C2-C3-C4 179° | 0.195 |
| 5 | H11-O1-C2-C3 -71°; O1-C2-C3-C4 -178° | 0.216 |

## OC[C@H]1C[C@H]2CCN[C@@H]2N1

| conformer | shape | ΔE (eV) |
| --- | --- | --- |
| 1 | H11-O1-C2-C3 -61°; O1-C2-C3-C4 -176° | 0.000 |
| 2 | H11-O1-C2-C3 50°; O1-C2-C3-C4 -177° | 0.005 |
| 3 | H11-O1-C2-C3 176°; O1-C2-C3-C4 180° | 0.013 |
| 4 | H11-O1-C2-C3 -62°; O1-C2-C3-C4 64° | 0.058 |
| 5 | H11-O1-C2-C3 66°; O1-C2-C3-C4 61° | 0.060 |

## OC[C@H]1C[C@@H]2CCN[C@@H]2N1

| conformer | shape | ΔE (eV) |
| --- | --- | --- |
| 1 | H11-O1-C2-C3 -38°; O1-C2-C3-C4 -62°; hydrogen bond O1-H···N10 2.19 Å | 0.000 |
| 2 | H11-O1-C2-C3 -39°; O1-C2-C3-C4 -60°; hydrogen bond O1-H···N10 2.23 Å | 0.093 |
| 3 | H11-O1-C2-C3 39°; O1-C2-C3-C4 -180° | 0.102 |
| 4 | H11-O1-C2-C3 172°; O1-C2-C3-C4 180° | 0.107 |
| 5 | H11-O1-C2-C3 -171°; O1-C2-C3-C4 -60° | 0.107 |

## OC[C@H]1C[C@H]2CNC[C@H]2N1

| conformer | shape | ΔE (eV) |
| --- | --- | --- |
| 1 | H11-O1-C2-C3 -39°; O1-C2-C3-C4 -62°; hydrogen bond O1-H···N10 2.20 Å | 0.000 |
| 2 | H11-O1-C2-C3 77°; O1-C2-C3-C4 -173° | 0.067 |
| 3 | H11-O1-C2-C3 173°; O1-C2-C3-C4 180° | 0.067 |
| 4 | H11-O1-C2-C3 -73°; O1-C2-C3-C4 -178° | 0.087 |
| 5 | H11-O1-C2-C3 39°; O1-C2-C3-C4 -179° | 0.110 |

## OC[C@H]1C[C@H]2OCC[C@]2(Cl)N1

| conformer | shape | ΔE (eV) |
| --- | --- | --- |
| 1 | H12-O1-C2-C3 172°; O1-C2-C3-C4 -178° | 0.000 |
| 2 | H12-O1-C2-C3 36°; O1-C2-C3-C4 -76° | 0.042 |
| 3 | H12-O1-C2-C3 -74°; O1-C2-C3-C4 66° | 0.073 |
| 4 | H12-O1-C2-C3 -174°; O1-C2-C3-C4 66° | 0.076 |
| 5 | H12-O1-C2-C3 66°; O1-C2-C3-C4 64° | 0.091 |